## Geometry (calculated, isolated molecules, Å, at the energy minimum)

26
C7H14BNO3
H 0.86 1.20 -1.22
H -3.63 0.08 0.55
H 1.63 -1.15 0.54
O 3.16 1.01 1.10
O -2.66 -2.84 -0.13
H -1.83 0.94 1.41
H -0.12 -2.40 -0.71
C 1.20 0.78 -0.26
H -0.79 -1.30 1.39
H 0.61 0.83 1.79
C -1.16 -0.89 0.44
C 1.23 -0.75 -0.39
H 4.09 2.41 -0.74
H -0.52 -0.95 -1.62
C 2.59 1.29 0.06
H 1.91 -1.04 -1.19
C 0.22 1.20 0.83
H 2.70 2.28 -1.76
N 3.16 2.08 -0.89
C -1.17 0.64 0.58
H -1.58 1.08 -0.33
H 0.19 2.29 0.90
H -3.57 -3.13 -0.23
O -3.76 -0.84 0.32
B -2.58 -1.53 0.21
C -0.16 -1.31 -0.65
SMILES: NC(=O)[C@H]1CC[C@H](B(O)O)CC1